One bond to hydrogen stretched or pressed: calculated positions (Å) and forces (kJ/mol/Å, ±0.9); atoms in the order of the SMILES, hydrogens last

molecule                  bond     relaxed length (Å)  length (Å)  force on H, away from its neighbour (kJ/mol/Å)  energy above the relaxed shape (kJ/mol)
C=CCc1ccc(B(O)O)o1        O9–H19   0.958               1.150       -514.0                                          61.0
N[C@H](CC(F)(F)F)c1cccs1  C10–H19  1.079               1.186       -273.7                                          16.4

C=CCc1ccc(B(O)O)o1

atom  x (Å)   y (Å)   z (Å)   Fx (kJ/mol/Å)  Fy (kJ/mol/Å)  Fz (kJ/mol/Å)
C1    -1.234  2.523   -2.418  2.7            -1.0           0.2
C2    -0.458  2.036   -1.452  -2.7           1.6            -2.8
C3    -0.938  1.750   -0.058  2.5            -0.2           2.7
C4    -0.708  0.335   0.341   -3.2           -0.2           -1.1
C5    -1.538  -0.718  0.564   -3.1           2.8            -1.1
C6    -0.702  -1.827  0.885   4.1            0.4            -0.7
C7    0.587   -1.388  0.838   -6.1           -5.0           1.1
B8    1.967   -2.039  1.088   -8.7           27.5           -6.8
O9    3.121   -1.318  1.000   -54.7          471.5          -115.7
O10   2.020   -3.359  1.405   6.7            -1.9           1.2
O11   0.584   -0.048  0.501   1.9            0.4            1.3
H12   -2.278  2.745   -2.243  -0.6           0.1            0.7
H13   -0.845  2.710   -3.408  -0.1           0.2            0.0
H14   0.583   1.815   -1.655  0.4            0.2            -0.3
H15   -2.003  1.964   0.021   -1.3           0.1            -0.3
H16   -0.417  2.400   0.650   -0.5           0.3            -0.2
H17   -2.612  -0.696  0.502   1.0            0.1            0.0
H18   -1.005  -2.832  1.122   0.2            -0.2           0.7
H19   2.924   -0.218  0.728   63.6           -496.0         121.4
H20   2.923   -3.653  1.544   -2.1           -0.5           -0.3

N[C@H](CC(F)(F)F)c1cccs1

atom  x (Å)   y (Å)   z (Å)   Fx (kJ/mol/Å)  Fy (kJ/mol/Å)  Fz (kJ/mol/Å)
N1    -1.945  -0.480  -0.112  -4.0           2.1            -1.5
C2    -0.516  -0.394  -0.397  4.4            -2.9           -0.6
C3    0.236   -1.451  0.421   -4.3           0.8            -0.2
C4    0.102   -2.849  -0.115  0.2            -0.1           -3.9
F5    0.794   -3.720  0.626   0.0            0.1            -0.2
F6    -1.171  -3.281  -0.138  1.1            0.2            1.0
F7    0.561   -2.945  -1.372  -0.8           -0.2           3.1
C8    -0.024  0.974   -0.033  0.1            0.9            0.7
C9    0.941   1.711   -0.662  6.9            3.3            -6.7
C10   1.216   2.939   0.000   171.9          169.7          -82.1
C11   0.451   3.103   1.119   6.3            11.6           0.9
S12   -0.607  1.781   1.370   -0.7           -1.7           -0.1
H13   -2.314  -1.384  -0.372  0.2            0.7            0.4
H14   -2.445  0.222   -0.642  1.4            -1.9           1.2
H15   -0.267  -0.548  -1.454  -0.6           0.4            0.5
H16   1.300   -1.224  0.424   2.6            0.5            -0.4
H17   -0.125  -1.443  1.449   0.0            0.1            0.1
H18   1.433   1.384   -1.567  -0.6           0.3            0.8
H19   2.010   3.736   -0.377  -183.7         -183.1         87.3
H20   0.438   3.940   1.796   -0.4           -0.9           -0.2